**Calculated conformers of CC(=O)[C@@H]1C[C@H](C(C)=O)OC1=O (isolated molecules, atoms numbered as in the SMILES, hydrogens last, from a machine-learned potential, ±0.4 kJ/mol)**

conformer: shape, relative energy (kJ/mol)
1: C1-C2-C4-C5 -167°; C5-C6-C7-C8 -94°, 0.00
2: C1-C2-C4-C5 -98°; C5-C6-C7-C8 -142°, 4.30